**Isomers, calculated (isolated molecules, 298.15 K)**

C19H26N2O3 (±0.015 eV):

isomer: enthalpy above the lowest of these (eV)
O=C(Cc1cccnn1)[C@H]1CC[C@H]2C[C@@H]3OCCC[C@@H]3OC[C@H]2C1: 0.000
O=C(Cc1cccnn1)[C@H]1CC[C@H]2C[C@H]3OCCC[C@@H]3OC[C@@H]2C1: 0.013
O=C(Cc1cccnn1)[C@H]1CC[C@H]2C[C@@H]3OCCC[C@H]3OC[C@@H]2C1: 0.073
O=C(Cc1cccnn1)[C@H]1CC[C@H]2C[C@@H]3OCCC[C@H]3OC[C@H]2C1: 0.185

C10H20N2OS (±0.01 eV):

CC(C)[C@H]1SCCCCCN1/C=N/O: 0.000
CC(C)[C@H]1SCCCCCN1/C=N\O: 0.129

C10H14N4O (±0.011 eV):

COc1cnc(/C=C/[C@H]2CCNC2)nn1: 0.000
COc1cnc(/C=C\[C@H]2CCNC2)nn1: 0.097

C5H4F6O4 (±0.03 eV):

O=C(O)[C@H](COC(F)(F)F)OC(F)(F)F: 0.000
O=C(OCOC(F)(F)F)OCC(F)(F)F: 0.127
O=C(COC(F)(F)F)OCOC(F)(F)F: 0.343
O=C(COC(F)(F)F)[C@H](O)OC(F)(F)F: 0.612

C18H24N2O2Si (±0.014 eV):

C[Si](C)(C)[C@H]1CC[C@H](O)c2ccc([C@@H](O)c3ncccn3)cc21: 0.000
C[Si](C)(C)[C@H]1CC[C@@H](O)c2ccc([C@@H](O)c3ncccn3)cc21: 0.007
C[Si](C)(C)[C@H]1CC[C@H](O)c2ccc([C@H](O)c3ncccn3)cc21: 0.019
C[Si](C)(C)[C@H]1CC[C@@H](O)c2ccc([C@H](O)c3ncccn3)cc21: 0.032

C11H10O2S (±0.01 eV):

C#CCCC(=O)/C=C(\O)c1cccs1: 0.000
C#CCCC(=O)/C=C(/O)c1cccs1: 0.597